## Proton affinities (calculated, gas phase, 298.15 K, ±3 kJ/mol)

### Sn1ccnn1

ion formed	atom	proton affinity (kJ/mol)
Sn1cc[nH+]n1	N	891.1
Sn1ccn[nH+]1	N	850.5
[SH2+]n1ccnn1	S	697.0

### CC(=O)c1ccc2cc(CO)oc2c1

ion formed	atom	proton affinity (kJ/mol)
CC(=[OH+])c1ccc2cc(CO)oc2c1	O	890.6
CC(=O)c1ccc2cc(C[OH2+])oc2c1	O	781.5

### OCCCc1cccc(-c2ccco2)c1

ion formed	atom	proton affinity (kJ/mol)
[OH2+]CCCc1cccc(-c2ccco2)c1	O	847.0

### Cc1ccc(CN=COC(F)(F)F)cc1

ion formed	atom	proton affinity (kJ/mol)
Cc1ccc(C[NH+]=COC(F)(F)F)cc1	N	912.3

### C#CCOCc1ccc(C(F)(F)F)cc1

ion formed	atom	proton affinity (kJ/mol)
C#CC[OH+]Cc1ccc(C(F)(F)F)cc1	O	801.4

### CC(C)(C)c1ccc2c(S)c[nH]c2c1

ion formed	atom	proton affinity (kJ/mol)
CC(C)(C)c1ccc2c([SH2+])c[nH]c2c1	S	828.2

### Nc1ccc(C=C=CCc2ccc(Cl)cc2)cc1

ion formed	atom	proton affinity (kJ/mol)
[NH3+]c1ccc(C=C=CCc2ccc(Cl)cc2)cc1	N	917.0